Computed enthalpies of isomers (isolated molecules, 298.15 K):

C5H9NO (±0.7 kJ/mol):

isomer: ΔH relative to the lowest isomer listed (kJ/mol)
- C/N=C(/C)[C@H]1CO1: 6.9
- C/N=C(\C)[C@H]1CO1: 0.0

C6H10FNS (±0.8 kJ/mol):

- C=C[C@H](F)S/C=C\CN: 0.2
- C=C[C@H](F)S/C=C/CN: 0.0

C3H6BrNS (±0.7 kJ/mol):

- SC/C=N/CBr: 0.0
- SC/C=N\CBr: 11.0

C10H13NO (±2 kJ/mol):

- OCNc1cccc(C2CC2)c1: 98.0
- C#CC[C@H]1C[C@@H]1/C=C\NC(C)=O: 242.5
- CC(=N)OCCc1ccccc1: 17.3
- COCC(=N)Cc1ccccc1: 86.4
- COc1ccc([C@H]2CCN2)cc1: 155.1
- C#CCC(=O)/C(=C\C=C)N(C)C: 332.3
- CCNc1cccc(C(C)=O)c1: 0.0
- COC/C=C/c1ccc(N)cc1: 95.6

C16H27ClO2 (±1.2 kJ/mol):

- Cl[C@H]1CCC[C@H](O[C@@H]2CC[C@H]3CCOCC[C@H]3C2)C1: 12.3
- Cl[C@H]1CCC[C@H](O[C@H]2CC[C@@H]3CCOCC[C@@H]3C2)C1: 2.5
- Cl[C@H]1CCC[C@H](O[C@@H]2CC[C@H]3CCOCC[C@@H]3C2)C1: 0.0
- Cl[C@H]1CCC[C@H](O[C@H]2CC[C@H]3CCOCC[C@H]3C2)C1: 15.8

C12H10N2 (±1 kJ/mol):

- C(=N/c1ccncc1)/c1ccccc1: 18.0
- C(=N\c1ccncc1)/c1ccccc1: 0.0

C13H11F3OS (±3 kJ/mol):

- FC(F)(F)c1ccc(COCc2cccs2)cc1: 3.9
- C=C/C=C(/C(=O)SC)c1ccc(C(F)(F)F)cc1: 6.7
- FC(F)(F)c1ccc(CSCc2ccco2)cc1: 0.0
- C=C[C@H](C=O)S/C=C/c1ccc(C(F)(F)F)cc1: 81.9
- C#CCCC(=O)SCc1ccc(C(F)(F)F)cc1: 83.8
- C=C[C@H](S/C=C/C=O)c1ccc(C(F)(F)F)cc1: 75.2

C7H15N5O2 (±3 kJ/mol):

- CCO[C@](C)(CCNO)c1nnn[nH]1: 348.7
- NC(=O)NC(=O)NN[C@H]1CCCNC1: 0.0
- CN(N)[C@](C)(CCCO)c1nnno1: 376.7
- CCOCN(CC)[C@H](O)n1cnnn1: 251.9
- NN[C@H]1C[C@H]2[C@@H](/C=N\O)NCO[C@H]2N1: 343.7